Calculated positions (nm), relaxed molecules. Atoms in the order of the SMILES, hydrogens last

Positions:
N1 0.2784 0.2451 -0.0719
C2 0.1633 0.1817 -0.1154
C3 0.0926 0.0911 -0.0452
C4 -0.0216 0.0234 -0.1018
C5 -0.1001 -0.0680 -0.0404
C6 -0.0825 -0.1163 0.0947
C7 -0.1629 -0.2053 0.1555
S8 -0.3043 -0.2758 0.0788
H9 0.2955 0.3359 -0.1114
H10 0.2941 0.2430 0.0275
H11 0.1347 0.2055 -0.2171
H12 0.1229 0.0684 0.0564
H13 -0.0462 0.0500 -0.2040
H14 -0.1831 -0.1089 -0.0968
H15 0.0012 -0.0795 0.1523
H16 -0.1433 -0.2373 0.2567
H17 -0.3387 -0.3531 0.1820

Bonds of each atom but hydrogen, with their lengths:
N1: C2 0.1384, H9 0.1005, H10 0.1007
C2: N1 0.1384, C3 0.1347, H11 0.1083
C3: C2 0.1347, C4 0.1443, H12 0.1084
C4: C3 0.1443, C5 0.1352, H13 0.1084
C5: C4 0.1352, C6 0.1445, H14 0.1084
C6: C5 0.1445, C7 0.1345, H15 0.1081
C7: C6 0.1345, S8 0.1756, H16 0.1079
S8: C7 0.1756, H17 0.1334

Double bonds: C2=C3, C4=C5, C6=C7

C2=C3 E: N1 and C4 on opposite sides
C4=C5 Z: C3 and C6 on the same side
C6=C7 Z: C5 and S8 on the same side

SMILES: N/C=C/C=C\C=C/S

---

Positions:
C1 0.1360 -0.0177 -0.1609
C2 0.1141 -0.0223 -0.0290
C3 0.1058 0.0987 0.0557
C4 0.0066 0.1882 0.0531
C5 -0.1195 0.1775 -0.0267
C6 -0.2301 0.1150 0.0583
O7 -0.2038 -0.0203 0.0888
C8 0.0960 -0.1523 0.0425
C9 0.1197 -0.2816 -0.0309
O10 0.0609 -0.1518 0.1591
H11 0.1478 0.0769 -0.2118
H12 0.1419 -0.1075 -0.2207
H13 0.1856 0.1113 0.1280
H14 0.0125 0.2713 0.1226
H15 -0.1053 0.1153 -0.1150
H16 -0.1517 0.2765 -0.0596
H17 -0.3239 0.1156 0.0031
H18 -0.2446 0.1737 0.1496
H19 -0.1228 -0.0259 0.1408
H20 0.2195 -0.2841 -0.0745
H21 0.0476 -0.2923 -0.1118
H22 0.1075 -0.3637 0.0389

Bonds of each atom but hydrogen, with their lengths:
C1: C2 0.1338, H11 0.1081, H12 0.1081
C2: C1 0.1338, C3 0.1479, C8 0.1495
C3: C2 0.1479, C4 0.1336, H13 0.1084
C4: C3 0.1336, C5 0.1496, H14 0.1085
C5: C4 0.1496, C6 0.1529, H15 0.1089, H16 0.1092
C6: C5 0.1529, O7 0.1412, H17 0.1088, H18 0.1095
O7: C6 0.1412, H19 0.0964
C8: C2 0.1495, C9 0.1506, O10 0.1218
C9: C8 0.1506, H20 0.1089, H21 0.1089, H22 0.1084
O10: C8 0.1218

Double bonds: C1=C2, C3=C4, C8=O10

C3=C4 Z: C2 and C5 on the same side

SMILES: C=C(/C=C\CCO)C(C)=O

---

Positions:
C1 -0.1586 -0.2279 -0.1375
C2 -0.1378 -0.0964 -0.1373
C3 -0.0030 -0.0341 -0.1549
O4 0.0276 0.0588 -0.0515
C5 0.0497 0.0014 0.0705
C6 0.0893 0.0725 0.1758
C7 0.1142 0.2199 0.1745
H8 -0.0763 -0.2973 -0.1492
H9 -0.2577 -0.2695 -0.1271
H10 -0.2206 -0.0276 -0.1247
H11 0.0742 -0.1114 -0.1604
H12 0.0005 0.0244 -0.2467
H13 0.0321 -0.1054 0.0761
H14 0.1037 0.0178 0.2680
H15 0.2161 0.2424 0.2061
H16 0.0993 0.2608 0.0749
H17 0.0471 0.2715 0.2432

Bonds of each atom but hydrogen, with their lengths:
C1: C2 0.1331, H8 0.1083, H9 0.1080
C2: C1 0.1331, C3 0.1495, H10 0.1084
C3: C2 0.1495, O4 0.1423, H11 0.1094, H12 0.1089
O4: C3 0.1423, C5 0.1366
C5: O4 0.1366, C6 0.1331, H13 0.1084
C6: C5 0.1331, C7 0.1495, H14 0.1082
C7: C6 0.1495, H15 0.1090, H16 0.1087, H17 0.1090

Double bonds: C1=C2, C5=C6

C5=C6 Z: O4 and C7 on the same side

SMILES: C=CCO/C=C\C